**Isomers (computed, isolated molecules, 298.15 K)**

C15H18N2O2S2 (±0.013 eV)

isomer: relative enthalpy (eV)
OCCCC/C(=N\O)c1cccc(SCc2cncs2)c1: 0.000
OCCCC/C(=N/O)c1cccc(SCc2cncs2)c1: 0.122

C12H12O6 (±0.03 eV)

COC(=O)c1cccc(C(=O)OCOC(C)=O)c1: 0.000
CC(=O)OCOC(=O)c1cccc(OC(C)=O)c1: 0.067
COC(=O)COC(=O)c1cccc(C(=O)OC)c1: 0.273

C13H20NP (±0.011 eV)

CP(C)[C@H]1CC[C@@H](c2ccc(N)cc2)C1: 0.000
CP(C)[C@H]1CC[C@H](c2ccc(N)cc2)C1: 0.006

C15H25NO2S (±0.04 eV)

O=C(O[C@H]1CC[C@H]2CCC[C@H]21)[C@@H]1CCCCSCN1: 0.000
COC(=O)C[C@H](C1CCC1)[C@H]1CS[C@H]2CNCC[C@@H]12: 0.615
C1CC[C@]2(CO[C@]34COC[C@H]3SCN4)CCC[C@@H]2C1: 0.640
O=S(=O)([C@H]1[C@H]2CCN[C@H]21)[C@]12CCCCC[C@H]1CCC2: 1.375

C8H12O3 (±0.009 eV)

O=C(/C=C(\O)CO)CC1CC1: 0.000
O=C(/C=C(/O)CO)CC1CC1: 0.272

C10H15Br (±0.009 eV)

CC(C)(C)/C=C/C=C/C=C\Br: 0.000
CC(C)(C)/C=C/C=C/C=C/Br: 0.025
CC(C)(C)/C=C/C=C\C=C/Br: 0.067
CC(C)(C)/C=C/C=C\C=C\Br: 0.083

C13H22S (±0.01 eV)

C1CC[C@H]2[C@@H]3CCCC[C@H]3S[C@H]2CC1: 0.000
C1CC[C@H]2[C@@H]3CCCC[C@@H]3S[C@H]2CC1: 0.046
C1CC[C@H]2[C@H]3CCCC[C@@H]3S[C@H]2CC1: 0.072
C1CC[C@H]2[C@H]3CCCC[C@H]3S[C@H]2CC1: 0.218

C12H8N2O3 (±0.03 eV)

N#Cc1ccc(-c2cc(CC(=O)O)no2)cc1: 0.000
N#Cc1ccc(-c2cc(CC(=O)O)on2)cc1: 0.031
COC(=O)c1cc(-c2ccc(C#N)cc2)no1: 0.651
N#Cc1cc([N+](=O)[O-])oc1Cc1ccccc1: 2.847
C#CCc1cc(-c2ccc([N+](=O)[O-])cc2)on1: 4.809